# Geometry, calculated (gas phase, Å, at the energy minimum)

## CC(C)[C@@H]1CC[C@H](C#N)C1=O, C9H13NO

24
CC(C)[C@@H]1CC[C@H](C#N)C1=O C9H13NO
C -0.3467 -1.4826 -0.3363
C 0.8866 2.1341 -0.2646
H 2.1481 0.3531 -0.4371
H -1.2118 -1.7684 -0.9390
H -1.1152 -2.5545 1.3676
C -0.6313 2.2412 -0.0658
N -1.2130 2.2836 2.4862
H 0.5120 -3.4673 -0.3854
C 1.1725 0.6426 -0.0545
H 1.6769 -2.1951 -0.0360
C 0.0199 -0.0626 -0.7749
C -0.7541 -1.5543 1.1316
H 1.0807 -2.4155 -1.6833
H 1.1203 2.4200 -1.2908
C 0.7969 -2.4449 -0.6309
H 1.1496 0.4164 1.0124
C -0.9743 2.2881 1.3542
O -2.2914 0.6906 -0.9528
H -1.1053 3.0776 -0.5746
H -1.5515 -0.8501 1.3692
C -1.1502 0.9022 -0.6453
H 0.0892 -1.3481 1.7912
H 0.2475 -0.0867 -1.8481
H 1.4445 2.7807 0.4070

Rotational constants (GHz): 1.646, 0.830, 0.796

## CC(C)[C@@H]1CC[C@H](C=O)C1=O, C9H14O2

25
CC(C)[C@@H]1CC[C@H](C=O)C1=O C9H14O2
H -0.4561 0.8464 -1.2490
H 1.7172 -0.0781 1.6892
C 2.7332 0.5918 -0.0727
H 3.4205 1.2500 0.4581
C 0.7788 1.7163 1.0278
O -0.6854 -1.1296 2.0784
H 1.4364 2.3459 1.6264
H -2.3496 -2.1663 0.2231
H -2.0605 -0.7247 -2.1473
C -0.6662 -1.0109 0.8783
H 3.2451 -0.3528 -0.2587
H 0.5531 2.2592 0.1096
C -0.1093 -0.1864 -1.3031
H 2.5125 1.0521 -1.0369
C -2.8752 -0.1237 0.3074
H 0.5786 -0.2655 -2.1419
C 1.4573 0.3827 0.7332
H -1.0060 -2.1001 -1.7902
H -0.1482 1.5830 1.5856
C -1.3240 -1.1146 -1.4492
C -1.8808 -1.2152 -0.0358
H -3.2342 -0.1420 1.3497
O -3.2422 0.7223 -0.4686
C 0.5262 -0.6023 0.0269
H 1.0787 -1.5372 -0.1403

Rotational constants (GHz): 1.731, 0.786, 0.746

## CC(C)[C@@H]1CC[C@@H](F)C1=O, C8H13FO

23
CC(C)[C@@H]1CC[C@@H](F)C1=O C8H13FO
C 0.0840 0.5214 0.3976
C -2.1069 1.2443 -0.5975
H 3.0245 -0.2328 -1.1363
F 3.1252 -0.9629 1.6503
C -1.7002 -1.1953 -0.1677
H 0.8802 1.3140 -1.4917
C 0.9296 0.4168 -0.8801
H -1.9261 2.2636 -0.2555
H 0.2051 1.5329 0.8044
H 2.7813 1.0382 0.0699
H -3.1836 1.0778 -0.6104
H 1.9208 -1.8644 0.3270
C 0.8048 -0.3831 1.3871
C 2.3498 0.1367 -0.3688
H -1.8058 0.3293 1.3151
H -2.7702 -1.3950 -0.1258
H 0.5904 -0.4192 -1.4942
H -1.2027 -1.9334 0.4622
C 2.1032 -0.8664 0.7400
O 0.4388 -0.6658 2.4981
C -1.4138 0.2276 0.3004
H -1.3812 -1.3487 -1.1993
H -1.7475 1.1644 -1.6248

Rotational constants (GHz): 2.358, 0.894, 0.759

## CC(C)[C@@H]1CC[C@H](F)C1=O, C8H13FO

23
CC(C)[C@@H]1CC[C@H](F)C1=O C8H13FO
H -0.0540 0.0228 -2.2723
H 2.2250 2.0845 1.1058
H -3.0048 -0.4190 -1.5599
H -0.9280 -0.0724 1.4733
C -0.3212 -0.9370 -1.8293
H 0.5952 -1.5000 -1.6541
H -0.3932 2.0656 0.5069
H -0.9141 -1.4821 -2.5629
C 2.1025 -0.0729 1.2317
H 0.6920 1.3410 -0.6762
C 0.8904 -0.9876 0.9938
C -2.3842 0.0615 -0.8043
H -1.4145 -1.7447 -0.1897
H -2.9798 0.1719 0.1024
H -2.1341 1.0597 -1.1675
C -1.1235 -0.7535 -0.5454
H 1.1306 1.4571 2.3443
C 0.3172 1.2587 0.3437
C -0.2960 -0.1276 0.5772
H 2.7169 -0.3901 2.0703
C 1.4967 1.3075 1.3259
O 0.9020 -2.1858 1.1103
F 2.8789 -0.1575 0.0759

Rotational constants (GHz): 2.027, 1.002, 0.888

## CC(C)[C@@H]1CC[C@@H](O)C1=O, C8H14O2

24
CC(C)[C@@H]1CC[C@@H](O)C1=O C8H14O2
H 1.8201 -1.4190 -0.0289
C -1.6276 0.3253 -1.5753
C 0.6526 0.7575 -1.1120
C -0.0357 0.6376 0.2349
C 0.8477 -0.0022 1.3095
H -1.2816 -1.1277 -0.0125
O 1.7117 1.2913 -1.3465
H -0.1754 1.0030 2.9379
C 1.3053 -1.4072 0.9325
H -2.3753 -0.3014 -2.0543
H -2.1793 0.2735 0.5498
H -1.9412 1.3673 -1.6635
H -0.7522 -0.6352 2.6263
C -1.3720 -0.0440 -0.1054
H 0.4665 -2.1023 0.8821
H -0.2391 1.6704 0.5395
H -0.0045 -0.8951 -2.2463
H 1.9983 -1.7880 1.6820
H 0.7898 -0.3868 3.4395
H 1.7373 0.6283 1.3839
O -0.0616 0.7979 -3.4297
C 0.1367 -0.0030 2.6564
H 0.8239 1.1812 -3.4108
C -0.2444 0.1785 -2.1891

Rotational constants (GHz): 2.333, 0.920, 0.783

## CC(C)[C@@H]1CC[C@@H](c2ccc(Cl)cc2)C1=O, C14H17ClO

33
CC(C)[C@@H]1CC[C@@H](c2ccc(Cl)cc2)C1=O C14H17ClO
H -2.7393 -3.6722 2.6255
H 1.7379 -1.8353 1.6348
C 0.7567 -2.2288 1.8538
O 1.6866 -0.7049 -0.5425
C -1.5037 0.5788 0.4052
C 1.1291 1.7166 -2.1209
C -0.9956 1.6411 -0.5730
H 2.7427 3.0953 -1.7303
H 2.3903 2.0294 -0.3750
C 0.0710 0.8993 -1.3810
H 1.3187 3.3890 -0.7450
C -0.3768 -1.4876 1.5070
C 1.9383 2.6055 -1.1826
C 0.6395 -3.4732 2.4575
H -1.7895 2.0491 -1.1947
C 0.4929 2.5410 -3.2330
H -0.5472 2.4675 -0.0181
H -0.2006 3.2768 -2.8222
H 1.2522 3.0817 -3.7974
H 0.2848 0.5310 1.5724
H 1.8141 0.9917 -2.5665
C 0.6634 -0.0869 -0.3820
C -1.7637 -3.2664 2.4032
H -2.0772 0.9959 1.2308
H -0.4465 0.2671 -2.1150
Cl -0.7749 -5.5321 3.4889
H -2.1461 -0.1248 -0.1293
C -0.6237 -3.9829 2.7282
H -2.5272 -1.4690 1.5518
H 1.5172 -4.0456 2.7188
C -0.2316 -0.1333 0.8653
C -1.6315 -2.0224 1.7936
H -0.0601 1.9087 -3.9285

Rotational constants (GHz): 1.549, 0.185, 0.174